Geometry and vibrations, calculated (isolated molecules, Å, at the energy minimum):

BrC1=CC1, C3H3Br:

7
BrC1=CC1 C3H3Br
H -1.4932 0.1855 1.3181
C -0.2945 0.3024 -0.6309
C 0.6963 -0.3474 0.2687
H 1.5297 0.2334 0.6503
Br -0.6022 0.9203 -2.3383
C -0.7297 0.1153 0.5688
H 0.8935 -1.4094 0.1633

Frequencies (harmonic, cm-1): 263, 290, 442, 712, 828, 986, 1001, 1077, 1109, 1178, 1526, 1764, 3074, 3153, 3306
Zero-point energy: 123.9 kJ/mol
Entropy at 298.15 K (vibrations below 60 cm^-1 counted as 60): 294.2 J/(mol K)
Rotational constants (GHz): 23.353, 2.507, 2.299

Br[C@H]1C=C1[C@H]1CO1, C5H5BrO:

12
Br[C@H]1C=C1[C@H]1CO1 C5H5BrO
O -1.8987 -0.6421 0.1454
H -1.2417 1.2075 0.9533
H -1.8433 -0.0359 2.1793
C 1.6683 -0.5109 -0.8651
C 0.4811 -0.4223 -0.3316
C 0.8572 0.6471 -1.2624
C -1.4125 0.1696 1.2085
H 0.4180 0.7857 -2.2392
H 2.6268 -0.9880 -0.9414
H -0.3915 -1.7871 1.1093
Br 1.2920 2.4281 -0.5475
C -0.5557 -0.8516 0.5915

Frequencies (harmonic, cm-1): 65, 95, 176, 268, 316, 499, 516, 625, 713, 764, 855, 892, 964, 991, 1037, 1094, 1127, 1165, 1173, 1197, 1261, 1284, 1398, 1524, 1817, 3117, 3170, 3176, 3221, 3293
Zero-point energy: 226.0 kJ/mol
Entropy at 298.15 K (vibrations below 60 cm^-1 counted as 60): 362.0 J/(mol K)
Rotational constants (GHz): 3.628, 0.998, 0.841